## Bond lengths and angles, computed (isolated molecules, atoms numbered as in the SMILES, hydrogens last)

### C[P@](CCl)[C@H]1CN(C=O)[C@@H]2CC[C@@H](N)[C@@H](CCB(O)O)C[C@H]12

bond,length (Å)
C1-P2,1.835
P2-C3,1.850
C3-Cl4,1.789
P2-C5,1.853
C5-C6,1.523
C6-N7,1.455
N7-C8,1.350
C8=O9,1.218
N7-C10,1.467
C10-C11,1.526
C11-C12,1.528
C12-C13,1.524
C13-N14,1.464
C13-C15,1.535
C15-C16,1.528
C16-C17,1.542
C17-B18,1.572
B18-O19,1.366
B18-O20,1.368
C15-C21,1.534
C21-C22,1.526
C22-C5,1.541
C22-C10,1.546

angle,value (degrees)
C1-P2-C3,98.9
C1-P2-C5,100.2
C3-P2-C5,100.4
P2-C3-Cl4,108.3
P2-C5-C6,118.4
P2-C5-C22,112.6
C6-C5-C22,104.5
C5-C6-N7,103.0
C6-N7-C8,120.1
C6-N7-C10,114.2
C8-N7-C10,123.3
N7-C8-O9,124.3
N7-C10-C11,112.2
N7-C10-C22,103.2

### COC/C=N\C(=O)CC=O

bond,length (Å)
C1-O2,1.416
O2-C3,1.401
C3-C4,1.504
C4=N5,1.265
N5-C6,1.401
C6=O7,1.209
C6-C8,1.510
C8-C9,1.510
C9=O10,1.205

angle,value (degrees)
C1-O2-C3,112.3
O2-C3-C4,109.1
C3-C4-N5,125.8
C4-N5-C6,122.9
N5-C6-O7,121.7
N5-C6-C8,115.6
O7-C6-C8,122.4
C6-C8-C9,109.5
C8-C9-O10,123.4

### COC(CSC)(OC)c1ccc(F)cc1

bond,length (Å)
C1-O2,1.418
O2-C3,1.400
C3-C4,1.535
C4-S5,1.801
S5-C6,1.803
C3-O7,1.413
O7-C8,1.421
C3-C9,1.516
C9:C10,1.394
C10:C11,1.389
C11:C12,1.384
C12-F13,1.343
C12:C14,1.382
C14:C15,1.392
C15:C9,1.391

angle,value (degrees)
C1-O2-C3,115.3
O2-C3-C4,113.2
O2-C3-O7,111.4
O2-C3-C9,106.7
C4-C3-O7,103.0
C4-C3-C9,110.9
O7-C3-C9,111.7
C3-C4-S5,115.5
C4-S5-C6,101.4
C3-O7-C8,114.4
C3-C9-C10,118.8
C3-C9-C15,121.6
C10-C9-C15,119.4
C9-C10-C11,120.9

### N#C[C@H]1CCC[C@H](C(F)(F)F)N1

bond,length (Å)
N1#C2,1.157
C2-C3,1.485
C3-C4,1.528
C4-C5,1.523
C5-C6,1.525
C6-C7,1.523
C7-C8,1.514
C8-F9,1.342
C8-F10,1.332
C8-F11,1.337
C7-N12,1.457
N12-C3,1.457

angle,value (degrees)
N1-C2-C3,177.0
C2-C3-C4,109.9
C2-C3-N12,112.0
C4-C3-N12,109.9
C3-C4-C5,110.5
C4-C5-C6,110.3
C5-C6-C7,110.0
C6-C7-C8,111.3
C6-C7-N12,110.0
C8-C7-N12,108.3
C7-C8-F9,110.9
C7-C8-F10,113.1
C7-C8-F11,110.5
F9-C8-F10,107.2

### N#C[C@H]1CCC[C@@H](C(F)(F)F)N1

bond,length (Å)
N1#C2,1.156
C2-C3,1.468
C3-C4,1.527
C4-C5,1.523
C5-C6,1.524
C6-C7,1.522
C7-C8,1.515
C8-F9,1.330
C8-F10,1.342
C8-F11,1.337
C7-N12,1.455
N12-C3,1.460

angle,value (degrees)
N1-C2-C3,179.2
C2-C3-C4,111.0
C2-C3-N12,108.9
C4-C3-N12,109.8
C3-C4-C5,109.5
C4-C5-C6,110.6
C5-C6-C7,109.8
C6-C7-C8,111.3
C6-C7-N12,110.0
C8-C7-N12,108.5
C7-C8-F9,113.1
C7-C8-F10,110.9
C7-C8-F11,110.4
F9-C8-F10,107.3

### C[Si](C)(C)N[C@H](CC#N)C(=O)O

bond,length (Å)
C1-Si2,1.867
Si2-C3,1.857
Si2-C4,1.861
Si2-N5,1.749
N5-C6,1.451
C6-C7,1.536
C7-C8,1.462
C8#N9,1.156
C6-C10,1.538
C10=O11,1.200
C10-O12,1.332

angle,value (degrees)
C1-Si2-C3,110.8
C1-Si2-C4,109.1
C1-Si2-N5,111.2
C3-Si2-C4,112.3
C3-Si2-N5,105.8
C4-Si2-N5,107.5
Si2-N5-C6,121.8
N5-C6-C7,114.5
N5-C6-C10,111.9
C7-C6-C10,109.8
C6-C7-C8,110.3
C7-C8-N9,175.6
C6-C10-O11,122.5
C6-C10-O12,114.0